Bonds broken and formed (calculated, gas phase, 298.15 K, bond dissociation enthalpies in kJ/mol, from a machine-learned potential, ±1.9 kJ/mol)

CCC(O)C#N + C -> CCC + N#CCO: ΔH 30.6 kJ/mol
  broken: C-C in CCC(O)C#N 327.6, C-H in C 438.0
  formed: C-C in CCC 372.4, C-H in N#CCO 362.6

Cc1ccc(CCO)o1 + [H][H] -> CO + Cc1ccc(C)o1: ΔH -25.5 kJ/mol
  broken: C-C in Cc1ccc(CCO)o1 301.6, H-H in [H][H] 435.4
  formed: C-H in CO 401.6, C-H in Cc1ccc(C)o1 360.9